Electron affinities of radicals (calculated, isolated molecules, 298.15 K, machine-learned potential, ±0.5 kcal/mol)

radical: anion | electron affinity (kcal/mol)
- [O]B(O)CN=C=O: O=C=NCB([O-])O | 82.1
- [NH]C(=O)c1cc(C2CC2)nc(C(=O)O)n1: [NH-]C(=O)c1cc(C2CC2)nc(C(=O)O)n1 | 88.0
- NC(=O)c1cc(C2CC2)nc(C([O])=O)n1: NC(=O)c1cc(C2CC2)nc(C(=O)[O-])n1 | 86.6
- [NH]CN=CCS: [NH-]CN=CCS | 27.3
- NCN=CC[S]: NCN=CC[S-] | 55.5
- [CH2]C(=O)C1CCC(C2CC2)C1: [CH2-]C(=O)C1CCC(C2CC2)C1 | 44.9
- CC(=O)[C]1CCC(C2CC2)C1: CC(=O)[C-]1CCC(C2CC2)C1 | 33.0
- COCC=C[CH]C(=O)O: COCC=C[CH-]C(=O)O | 46.5
- COCC=CCC([O])=O: COCC=CCC(=O)[O-] | 83.3
- [CH2]C(=O)Nc1ccc(Oc2nc[nH]n2)nc1C(=O)Oc1nnns1: [CH2-]C(=O)Nc1ccc(Oc2nc[nH]n2)nc1C(=O)Oc1nnns1 | 63.2
- CC(=O)[N]c1ccc(Oc2nc[nH]n2)nc1C(=O)Oc1nnns1: CC(=O)[N-]c1ccc(Oc2nc[nH]n2)nc1C(=O)Oc1nnns1 | 83.1
- CC(=O)Nc1ccc(OC2=N[N]C=N2)nc1C(=O)Oc1nnns1: CC(=O)Nc1ccc(Oc2nc[n-]n2)nc1C(=O)Oc1nnns1 | 86.5